**Tautomers, calculated (gas phase, 298.15 K, ±0.3 to 0.7 kcal/mol)**

tautomer A: tautomer B, ΔH (A to B) (kcal/mol), ΔG (A to B) (kcal/mol), B at equilibrium (%)
C=C(O)OC1CCCC1Cl: CC(=O)OC1CCCC1Cl, -25.5, -26.4, >99
COCC=C=[N+]([O-])O: COCC=C[N+](=O)[O-], -38.5, -38.1, >99
C=C(O)Oc1ccc(S(C)(=O)=O)nc1: CC(=O)Oc1ccc(S(C)(=O)=O)nc1, -25.0, -25.4, >99
Cc1cc(C2CO2)n[nH]1: Cc1cc(C2CO2)[nH]n1, 0.0, 0.3, 38
N=C([SiH3])C(O)O: NC([SiH3])C(=O)O, -24.1, -24.4, >99
NC([SiH3])=C(O)O: NC([SiH3])C(=O)O, -17.0, -17.2, >99
COC(O)=C1C=C(C(F)(F)F)N=N1: COC(=O)c1cc(C(F)(F)F)[nH]n1, -26.8, -27.1, >99
COC(=O)C1C=C(C(F)(F)F)N=N1: COC(=O)c1cc(C(F)(F)F)[nH]n1, -30.2, -29.9, >99
COC(=O)c1cc(C(F)(F)F)n[nH]1: COC(=O)c1cc(C(F)(F)F)[nH]n1, 3.7, 3.7, <1
CC(C)=C1N=C(S)CS1: CC(C)c1nc(S)cs1, -10.6, -10.3, >99
CC(C)C1=NC(=S)CS1: CC(C)c1nc(S)cs1, -7.8, -8.4, >99
CC(C)=C1NC(=S)CS1: CC(C)c1nc(S)cs1, -6.7, -6.2, >99
CC(C)=C1NC(S)=CS1: CC(C)c1nc(S)cs1, -20.5, -19.7, >99
CC(=O)Oc1ccc2c(c1)N=CC2=CO: CC(=O)Oc1ccc2c(C=O)c[nH]c2c1, -15.8, -15.7, >99
C=C(O)Oc1ccc2c(c1)N=CC2=CO: CC(=O)Oc1ccc2c(C=O)c[nH]c2c1, -40.7, -41.1, >99
C=C(O)Oc1ccc2c(c1)N=CC2C=O: CC(=O)Oc1ccc2c(C=O)c[nH]c2c1, -41.4, -41.3, >99
CC(=O)Oc1ccc2c(c1)N=CC2C=O: CC(=O)Oc1ccc2c(C=O)c[nH]c2c1, -16.9, -16.4, >99